Deprotonation enthalpies, computed (gas phase, 298.15 K, ±0.6 kcal/mol)

NCc1ccc(C(F)(F)F)s1

ion formed,atom,deprotonation enthalpy (kcal/mol)
[NH-]Cc1ccc(C(F)(F)F)s1,N,381.2

COCCSCCCO

ion formed,atom,deprotonation enthalpy (kcal/mol)
COCCSCCC[O-],O,364.7

CN(C)c1cc(C(N)=O)ccn1

ion formed,atom,deprotonation enthalpy (kcal/mol)
CN(C)c1cc(C([NH-])=O)ccn1,N,350.8

Sc1cccc2ccc(C3CC3)cc12

ion formed,atom,deprotonation enthalpy (kcal/mol)
[S-]c1cccc2ccc(C3CC3)cc12,S,335.4

O=C(Nc1cccnc1)c1cc(C(F)F)cnn1

ion formed,atom,deprotonation enthalpy (kcal/mol)
O=C([N-]c1cccnc1)c1cc(C(F)F)cnn1,N,338.4

NC(=O)c1ccc2c(C3CC3)c[nH]c2c1

ion formed,atom,deprotonation enthalpy (kcal/mol)
NC(=O)c1ccc2c(C3CC3)c[n-]c2c1,N,341.7
[NH-]C(=O)c1ccc2c(C3CC3)c[nH]c2c1,N,356.2

CS(=O)(=O)CNS(=O)(=O)CC1CC1

ion formed,atom,deprotonation enthalpy (kcal/mol)
CS(=O)(=O)C[N-]S(=O)(=O)CC1CC1,N,330.4
CS(=O)(=O)[CH-]NS(=O)(=O)CC1CC1,C,352.5
[CH2-]S(=O)(=O)CNS(=O)(=O)CC1CC1,C,352.9
CS(=O)(=O)CNS(=O)(=O)[CH-]C1CC1,C,354.9

CS(=O)(=O)c1cccc(C2CC2)n1

ion formed,atom,deprotonation enthalpy (kcal/mol)
[CH2-]S(=O)(=O)c1cccc(C2CC2)n1,C,367.8

OB(O)C1CNCCC1F

ion formed,atom,deprotonation enthalpy (kcal/mol)
[O-]B(O)C1CNCCC1F,O,350.6

CC(C)CCC(CC1CC1)S(C)(=O)=O

ion formed,atom,deprotonation enthalpy (kcal/mol)
CC(C)CC[C-](CC1CC1)S(C)(=O)=O,C,364.8
[CH2-]S(=O)(=O)C(CCC(C)C)CC1CC1,C,364.9